**Proton affinities (calculated, isolated molecules, 298.15 K, ±2 kJ/mol)**

**C=C(C)C1CCC(C(N)=O)CC1**

ion formed	atom	proton affinity (kJ/mol)
C=C(C)C1CCC(C(N)=[OH+])CC1	O	894.6

**C=C(C)C1CCC(Oc2ccccc2)CC1**

ion formed	atom	proton affinity (kJ/mol)
C=C(C)C1CCC([OH+]c2ccccc2)CC1	O	828.0